# Bond lengths and angles, computed (gas phase, atoms numbered as in the SMILES, hydrogens last)

## CC(C)(O)CBr

bond    length (Å)
C1-C2   1.520
C2-C3   1.521
C2-O4   1.420
C2-C5   1.524
C5-Br6  1.950

angle      value (degrees)
C1-C2-C3   110.7
C1-C2-O4   105.6
C1-C2-C5   107.5
C3-C2-O4   110.6
C3-C2-C5   112.1
O4-C2-C5   110.0
C2-C5-Br6  112.4

## CC(C)(O)CC#N

bond   length (Å)
C1-C2  1.516
C2-C3  1.520
C2-O4  1.420
C2-C5  1.541
C5-C6  1.461
C6#N7  1.156

angle     value (degrees)
C1-C2-C3  111.3
C1-C2-O4  105.7
C1-C2-C5  108.8
C3-C2-O4  110.6
C3-C2-C5  111.0
O4-C2-C5  109.2
C2-C5-C6  111.1
C5-C6-N7  176.3

## CC(C)(O)CC=O

bond   length (Å)
C1-C2  1.517
C2-C3  1.525
C2-O4  1.423
C2-C5  1.530
C5-C6  1.502
C6=O7  1.211

angle     value (degrees)
C1-C2-C3  110.3
C1-C2-O4  105.7
C1-C2-C5  109.5
C3-C2-O4  110.6
C3-C2-C5  111.1
O4-C2-C5  109.6
C2-C5-C6  115.7
C5-C6-O7  125.0

## CC(C)(O)CCl

bond    length (Å)
C1-C2   1.521
C2-C3   1.519
C2-O4   1.420
C2-C5   1.525
C5-Cl6  1.790

angle      value (degrees)
C1-C2-C3   110.9
C1-C2-O4   110.6
C1-C2-C5   111.8
C3-C2-O4   105.7
C3-C2-C5   107.9
O4-C2-C5   109.7
C2-C5-Cl6  111.8

## CC(C)(O)CN

bond   length (Å)
C1-C2  1.515
C2-C3  1.525
C2-O4  1.421
C2-C5  1.529
C5-N6  1.464

angle     value (degrees)
C1-C2-C3  110.8
C1-C2-O4  107.0
C1-C2-C5  110.2
C3-C2-O4  109.7
C3-C2-C5  110.9
O4-C2-C5  108.2
C2-C5-N6  109.7

## CC(C)(O)C[N+](=O)[O-]

bond   length (Å)
C1-C2  1.523
C2-C3  1.518
C2-O4  1.416
C2-C5  1.533
C5-N6  1.492
N6=O7  1.217
N6-O8  1.228

angle     value (degrees)
C1-C2-C3  111.0
C1-C2-O4  110.8
C1-C2-C5  111.1
C3-C2-O4  105.9
C3-C2-C5  107.5
O4-C2-C5  110.3
C2-C5-N6  111.1
C5-N6-O7  118.3
C5-N6-O8  117.0
O7-N6-O8  124.7